Electron affinities of radicals (calculated, gas phase, 298.15 K, ±2 kJ/mol)

| radical | anion | electron affinity (kJ/mol) |
| --- | --- | --- |
| CC(=CP(C)C)B([O])O | CC(=CP(C)C)B([O-])O | 293 |
| N#Cc1ccc(C=NOC(=O)[CH]C(N)=O)cc1 | N#Cc1ccc(C=NOC(=O)[CH-]C(N)=O)cc1 | 307 |
| N#Cc1ccc(C=NOC(=O)CC([NH])=O)cc1 | N#Cc1ccc(C=NOC(=O)CC([NH-])=O)cc1 | 347 |
| FC(F)(F)C1=C[N]C(Cl)=N1 | FC(F)(F)c1c[n-]c(Cl)n1 | 352 |
| [O]C(=O)c1cc([N+](=O)[O-])n[nH]1 | O=C([O-])c1cc([N+](=O)[O-])n[nH]1 | 449 |
| O=C(O)C1=CC([N+](=O)[O-])=N[N]1 | O=C(O)c1cc([N+](=O)[O-])n[n-]1 | 451 |